Molecules in contact, calculated (isolated molecules, best geometry found, against the relaxed molecules far apart, ±0.4 kJ/mol)

{"pair": "C#C[C@@H]1CO1 with fluoromethane (CF)", "energy_gained_on_contact_kj_per_mol": 13.5}
{"pair": "[SiH3]C/C=C/Br with furan (c1ccoc1)", "energy_gained_on_contact_kj_per_mol": 16.8}
{"pair": "C=C/C=C/P with pyrrole (c1cc[nH]c1)", "energy_gained_on_contact_kj_per_mol": 21.5}
{"pair": "C[C@@H](Cl)P(C)C with trimethylamine (CN(C)C)", "energy_gained_on_contact_kj_per_mol": 21.5}
{"pair": "O=CCCF with water (O)", "energy_gained_on_contact_kj_per_mol": 25.3}
{"pair": "O=C(S)CCl with acetone (CC(C)=O)", "energy_gained_on_contact_kj_per_mol": 27.2}
{"pair": "FC(F)/C=C/Br with phenol (Oc1ccccc1)", "energy_gained_on_contact_kj_per_mol": 29.7}
{"pair": "CC(=O)NCN with hydrogen chloride (Cl)", "energy_gained_on_contact_kj_per_mol": 33.6}
{"pair": "N=C(O)CO with acetonitrile (CC#N)", "energy_gained_on_contact_kj_per_mol": 37.3}
{"pair": "C/C(CN)=N/O with trimethylamine (CN(C)C)", "energy_gained_on_contact_kj_per_mol": 45.6}
{"pair": "OB(O)OCF with trimethylamine (CN(C)C)", "energy_gained_on_contact_kj_per_mol": 49.9}
{"pair": "N#C[C@@H](O)CO with formamide (NC=O)", "energy_gained_on_contact_kj_per_mol": 60.0}